# Geometry and vibrations (calculated, isolated molecules, Å, at the energy minimum)

## C#C/C=C(/CC#C)C1CC1, C10H10

20
C#C/C=C(/CC#C)C1CC1 C10H10
H -2.304 -0.542 0.364
H 4.499 -1.646 -0.954
H -2.871 -0.977 -3.208
H -1.391 1.417 2.592
C -1.199 0.615 1.897
C 1.707 0.286 0.577
H 1.974 1.347 0.598
C 0.366 0.152 -0.106
C -1.008 -0.743 -1.933
C -0.703 0.975 0.516
C -2.097 0.460 0.704
H -2.909 1.160 0.578
H 1.597 -0.009 1.623
H -0.607 2.038 0.330
C 3.702 -1.097 -0.521
H 1.050 -1.181 -1.563
H -0.811 -0.292 2.338
C 0.201 -0.621 -1.191
C 2.801 -0.469 -0.024
C -1.995 -0.874 -2.617

Vibrational wavenumbers, cm⁻¹: 55, 64, 112, 140, 148, 213, 251, 323, 329, 408, 430, 464, 571, 620, 638, 644, 645, 660, 757, 802, 827, 859, 914, 944, 959, 990, 1046, 1058, 1086, 1104, 1126, 1162, 1203, 1229, 1243, 1314, 1365, 1439, 1466, 1475, 1518, 1685, 2156, 2179, 3028, 3062, 3137, 3143, 3159, 3172, 3233, 3253, 3462, 3463
Zero-point energy: 423 kJ/mol
Entropy at 298.15 K (vibrations below 60 cm^-1 counted as 60): 423.4 J/(mol K)
Rotational constants (GHz): 1.762, 0.995, 0.662

## CS(=O)(=O)[C@@H]1O[C@H]1C(F)F, C4H6F2O3S

16
CS(=O)(=O)[C@@H]1O[C@H]1C(F)F C4H6F2O3S
H -1.265 -0.669 0.379
C -0.995 2.423 -0.095
F -0.243 -2.692 1.344
S -0.372 1.090 -1.063
O 0.608 -0.025 1.193
H -0.307 2.606 0.725
F 0.960 -3.236 -0.402
O 0.971 1.403 -1.447
O -1.349 0.711 -2.036
H 1.751 -0.739 -0.449
C 0.904 -2.427 0.681
C 0.931 -1.001 0.207
H -1.990 2.169 0.260
H -1.037 3.283 -0.760
H 1.740 -2.664 1.338
C -0.307 -0.233 0.127

Vibrational wavenumbers, cm⁻¹: 44, 79, 91, 148, 190, 215, 239, 300, 352, 397, 442, 510, 526, 555, 660, 773, 815, 871, 927, 976, 982, 1017, 1102, 1132, 1152, 1183, 1191, 1249, 1298, 1353, 1384, 1393, 1422, 1460, 1464, 1494, 3063, 3106, 3169, 3178, 3179, 3183
Zero-point energy: 289 kJ/mol
Entropy at 298.15 K (vibrations below 60 cm^-1 counted as 60): 419.2 J/(mol K)
Rotational constants (GHz): 2.391, 0.657, 0.623